Reaction enthalpies from bond strengths, calculated (gas phase, 298.15 K, bond dissociation enthalpies in kJ/mol, ±2 kJ/mol):

FC(F)(F)c1ccc(C2C=C2)cc1 + CCl (chloromethane) -> CC(F)(F)F + Clc1ccc(C2C=C2)cc1; broken C-C in FC(F)(F)c1ccc(C2C=C2)cc1 477, C-Cl in CCl (chloromethane) 350; formed C-C in CC(F)(F)F 430, C-Cl in Clc1ccc(C2C=C2)cc1 407; ΔH 827 - 837 = -10 kJ/mol

FC1=CC1 + [H][H] (hydrogen) -> F (hydrogen fluoride) + C1=CC1; broken F-C in FC1=CC1 489, H-H in [H][H] (hydrogen) 435; formed F-H in F (hydrogen fluoride) 570, C-H in C1=CC1 456; ΔH 924 - 1026 = -102 kJ/mol